# Computed bonds broken and formed (isolated molecules, 298.15 K, bond dissociation enthalpies in kJ/mol, machine-learned potential, ±2 kJ/mol)

O=C(O)CNS(=O)(=O)C[N+](=O)[O-] + hydrogen chloride, Cl → O=C(O)C(Cl)NS(=O)(=O)C[N+](=O)[O-] + hydrogen, [H][H]
Broken: C-H in O=C(O)CNS(=O)(=O)C[N+](=O)[O-] 372.0, Cl-H in hydrogen chloride, Cl 431.1
Formed: C-Cl in O=C(O)C(Cl)NS(=O)(=O)C[N+](=O)[O-] 278.1, H-H in hydrogen, [H][H] 435.4
ΔH = 803.1 - 713.5 = 89.6 kJ/mol

O=C(O)CS(=O)(=O)NCO + methane, C → CS(=O)(=O)CC(=O)O + NCO
Broken: S-N in O=C(O)CS(=O)(=O)NCO 330.4, C-H in methane, C 438.0
Formed: S-C in CS(=O)(=O)CC(=O)O 310.0, N-H in NCO 423.8
ΔH = 768.4 - 733.8 = 34.6 kJ/mol

O=CCNS(=O)(=O)CC=O + methane, C → CS(=O)(=O)NCC=O + acetaldehyde, CC=O
Broken: S-C in O=CCNS(=O)(=O)CC=O 274.4, C-H in methane, C 438.0
Formed: S-C in CS(=O)(=O)NCC=O 313.0, C-H in acetaldehyde, CC=O 398.6
ΔH = 712.4 - 711.6 = 0.8 kJ/mol

O=CCS(=O)(=O)NCBr + chloromethane, CCl → CC(=O)CS(=O)(=O)NCBr + hydrogen chloride, Cl
Broken: C-H in O=CCS(=O)(=O)NCBr 378.0, C-Cl in chloromethane, CCl 349.7
Formed: C-C in CC(=O)CS(=O)(=O)NCBr 350.1, H-Cl in hydrogen chloride, Cl 431.1
ΔH = 727.7 - 781.2 = -53.5 kJ/mol